Conformers (computed, isolated molecules, atoms numbered as in the SMILES, hydrogens last, machine-learned potential, ±0.1 kcal/mol):

**CCOc1c(F)cccc1C(=O)OCC(C)C**

conformer,shape,ΔE (kcal/mol)
1,C1-C2-O3-C4 174°; C2-O3-C4-C5 84°; C9-C10-C11-O12 -144°; C10-C11-O13-C14 -177°; C11-O13-C14-C15 -177°,0.00
2,C1-C2-O3-C4 173°; C2-O3-C4-C5 82°; C9-C10-C11-O12 -138°; C10-C11-O13-C14 -180°; C11-O13-C14-C15 -101°,0.31
3,C1-C2-O3-C4 -177°; C2-O3-C4-C5 -79°; C9-C10-C11-O12 -29°; C10-C11-O13-C14 -179°; C11-O13-C14-C15 106°,0.54
4,C1-C2-O3-C4 55°; C2-O3-C4-C5 61°; C9-C10-C11-O12 26°; C10-C11-O13-C14 -179°; C11-O13-C14-C15 167°,0.83
5,C1-C2-O3-C4 -153°; C2-O3-C4-C5 -59°; C9-C10-C11-O12 -36°; C10-C11-O13-C14 178°; C11-O13-C14-C15 -103°,1.11

**CC(=O)O/C=C(/O)CCN**

conformer,shape,ΔE (kcal/mol)
1,C1-C2-O4-C5 -179°; C2-O4-C5-C6 -177°; C5-C6-O7-H15 163°; C5-C6-C8-C9 -128°; C6-C8-C9-N10 -66°; hydrogen bond O7-H···N10 1.87 Å,0.00
2,C1-C2-O4-C5 -178°; C2-O4-C5-C6 -172°; C5-C6-O7-H15 -159°; C5-C6-C8-C9 126°; C6-C8-C9-N10 65°; hydrogen bond O7-H···N10 1.87 Å,0.01
3,C1-C2-O4-C5 175°; C2-O4-C5-C6 -115°; C5-C6-O7-H15 -3°; C5-C6-C8-C9 98°; C6-C8-C9-N10 -67°,2.79
4,C1-C2-O4-C5 -179°; C2-O4-C5-C6 -173°; C5-C6-O7-H15 1°; C5-C6-C8-C9 -106°; C6-C8-C9-N10 63°,3.52
5,C1-C2-O4-C5 -179°; C2-O4-C5-C6 -178°; C5-C6-O7-H15 -1°; C5-C6-C8-C9 108°; C6-C8-C9-N10 179°,4.36

**CC(=O)O/C=C(\O)CCN**

conformer,shape,ΔE (kcal/mol)
1,C1-C2-O4-C5 178°; C2-O4-C5-C6 173°; C5-C6-O7-H15 -164°; C5-C6-C8-C9 128°; C6-C8-C9-N10 66°; hydrogen bond O7-H···N10 1.88 Å,0.00
2,C1-C2-O4-C5 -179°; C2-O4-C5-C6 -176°; C5-C6-O7-H15 -1°; C5-C6-C8-C9 -114°; C6-C8-C9-N10 63°,1.12
3,C1-C2-O4-C5 -180°; C2-O4-C5-C6 -175°; C5-C6-O7-H15 -1°; C5-C6-C8-C9 -116°; C6-C8-C9-N10 -179°,1.92
4,C1-C2-O4-C5 179°; C2-O4-C5-C6 -179°; C5-C6-O7-H15 0°; C5-C6-C8-C9 113°; C6-C8-C9-N10 71°,1.98
5,C1-C2-O4-C5 179°; C2-O4-C5-C6 167°; C5-C6-O7-H15 0°; C5-C6-C8-C9 12°; C6-C8-C9-N10 71°,2.44

**C#CCCOC(=O)CC(N)=O**

conformer,shape,ΔE (kcal/mol)
1,C2-C3-C4-O5 -176°; C3-C4-O5-C6 -83°; C4-O5-C6-O7 2°; O5-C6-C8-C9 -147°; C6-C8-C9-N10 -33°; hydrogen bond N10-H···O7 2.00 Å,0.00
2,C2-C3-C4-O5 -179°; C3-C4-O5-C6 -179°; C4-O5-C6-O7 1°; O5-C6-C8-C9 -147°; C6-C8-C9-N10 -33°; hydrogen bond N10-H···O7 2.00 Å,0.10
3,C2-C3-C4-O5 -66°; C3-C4-O5-C6 176°; C4-O5-C6-O7 2°; O5-C6-C8-C9 -147°; C6-C8-C9-N10 -30°; hydrogen bond N10-H···O7 2.00 Å,0.42
4,C2-C3-C4-O5 -59°; C3-C4-O5-C6 -80°; C4-O5-C6-O7 0°; O5-C6-C8-C9 -162°; C6-C8-C9-N10 -19°; hydrogen bond N10-H···O7 1.97 Å,0.42
5,C2-C3-C4-O5 -65°; C3-C4-O5-C6 174°; C4-O5-C6-O7 2°; O5-C6-C8-C9 -151°; C6-C8-C9-N10 -30°; hydrogen bond N10-H···O7 1.99 Å,0.43